# Vibrations of N#CC[C@@H]1C[C@H]1/C=C/[N+](=O)[O-], C7H8N2O2 (computed, isolated molecules, harmonic)

Vibrational wavenumbers, cm⁻¹: 46, 50, 75, 125, 132, 165, 253, 320, 325, 362, 403, 428, 565, 622, 711, 738, 781, 852, 858, 901, 921, 931, 979, 993, 1033, 1068, 1085, 1120, 1135, 1211, 1231, 1255, 1260, 1308, 1334, 1375, 1391, 1444, 1482, 1508, 1586, 1708, 2300, 3060, 3104, 3149, 3170, 3173, 3180, 3244, 3253
Zero-point energy: 91.1 kcal/mol
Entropy at 298.15 K (vibrations below 60 cm^-1 counted as 60): 433.8 J/(mol K)
Rotational constants (GHz): 2.967, 0.421, 0.395